Bond dissociation enthalpies, calculated (isolated molecules, 298.15 K, ±0.02 eV)

CC(=O)C[SiH2]C(=O)O:

| bond | radicals formed | bond dissociation enthalpy (eV) |
| --- | --- | --- |
| C-C | [CH3] (methyl radical) + O=[C]C[SiH2]C(=O)O | 3.731 |
| C-C | C[C]=O (acetyl radical) + [CH2][SiH2]C(=O)O | 3.613 |
| C-Si | [CH2]C(C)=O + O=C(O)[SiH2] | 3.628 |
| C-Si | CC(=O)C[SiH2] + O=[C]O | 3.643 |
| C-O | CC(=O)C[SiH2][C]=O + [OH] (hydroxyl radical) | 4.476 |
| C-H | [CH2]C(=O)C[SiH2]C(=O)O + [H] (hydrogen atom) | 4.181 |
| C-H | CC(=O)[CH][SiH2]C(=O)O + [H] (hydrogen atom) | 4.110 |
| Si-H | CC(=O)C[SiH]C(=O)O + [H] (hydrogen atom) | 3.990 |
| O-H | CC(=O)C[SiH2]C([O])=O + [H] (hydrogen atom) | 4.029 |

COC(=O)C=C(C)c1ccccc1:

| bond | radicals formed | bond dissociation enthalpy (eV) |
| --- | --- | --- |
| C-O | [CH3] (methyl radical) + CC(=CC([O])=O)c1ccccc1 | 3.768 |
| C-O | C[O] (methoxy radical) + CC(=C[C]=O)c1ccccc1 | 4.254 |
| C-C | CO[C]=O + [CH]=C(C)c1ccccc1 | 4.584 |
| C-C | COC(=O)C=[C]c1ccccc1 + [CH3] (methyl radical) | 4.085 |
| C-C | C[C]=CC(=O)OC + [c]1ccccc1 (phenyl radical) | 4.855 |
| C-H | [CH2]OC(=O)C=C(C)c1ccccc1 + [H] (hydrogen atom) | 4.278 |
| C-H | COC(=O)[C]=C(C)c1ccccc1 + [H] (hydrogen atom) | 4.804 |
| C-H | [CH2]C(=CC(=O)OC)c1ccccc1 + [H] (hydrogen atom) | 3.866 |
| C-H | COC(=O)C=C(C)c1[c]cccc1 + [H] (hydrogen atom) | 4.848 |
| C-H | COC(=O)C=C(C)c1c[c]ccc1 + [H] (hydrogen atom) | 4.884 |
| C-H | COC(=O)C=C(C)c1cc[c]cc1 + [H] (hydrogen atom) | 4.899 |

FC(F)(F)c1cccc(C2CC2)n1:

| bond | radicals formed | bond dissociation enthalpy (eV) |
| --- | --- | --- |
| C-F | [F] (fluorine atom) + F[C](F)c1cccc(C2CC2)n1 | 5.180 |
| C-C | F[C](F)F + [c]1cccc(C2CC2)n1 | 4.619 |
| C-C | FC(F)(F)c1ccc[c]n1 + [CH]1CC1 | 4.878 |
| C-H | FC(F)(F)c1[c]ccc(C2CC2)n1 + [H] (hydrogen atom) | 4.986 |
| C-H | FC(F)(F)c1c[c]cc(C2CC2)n1 + [H] (hydrogen atom) | 4.883 |
| C-H | FC(F)(F)c1cc[c]c(C2CC2)n1 + [H] (hydrogen atom) | 4.924 |
| C-H | FC(F)(F)c1cccc([C]2CC2)n1 + [H] (hydrogen atom) | 4.413 |
| C-H | FC(F)(F)c1cccc(C2[CH]C2)n1 + [H] (hydrogen atom) | 4.730 |